## Calculated geometry of C=C(CO/C=C\c1ccccc1)C1CCC1, C15H18O (isolated molecules, Å, at the energy minimum)

Rotational constants (GHz): 0.940, 0.295, 0.257

34
C15H18O
C 3.6604 -0.5049 -0.9473
C 2.6314 -0.6063 -0.1028
C 2.4415 0.4236 0.9747
O 1.1159 0.9570 0.9957
C 0.8295 1.7716 -0.0502
C -0.4063 2.1925 -0.3527
C -1.6767 1.8618 0.2889
C -1.7861 1.1073 1.4662
C -3.0336 0.8212 2.0071
C -4.1959 1.2786 1.3953
C -4.1013 2.0345 0.2315
C -2.8567 2.3216 -0.3111
C 1.6362 -1.7213 -0.1221
C 0.2163 -1.4778 -0.7085
C 0.2295 -2.9453 -1.1825
C 1.7710 -2.9014 -1.1055
H 4.3413 0.3343 -0.8945
H 3.8592 -1.2563 -1.6974
H 3.1655 1.2354 0.8682
H 2.5681 -0.0309 1.9567
H 1.6801 2.0834 -0.6458
H -0.4619 2.8568 -1.2050
H -0.8929 0.7522 1.9548
H -3.0966 0.2378 2.9151
H -5.1628 1.0519 1.8216
H -4.9956 2.4002 -0.2529
H -2.7897 2.9107 -1.2168
H 1.5190 -2.1109 0.8939
H -0.5673 -1.1470 -0.0318
H 0.2741 -0.7917 -1.5534
H -0.2256 -3.1769 -2.1420
H -0.1830 -3.6063 -0.4214
H 2.3068 -3.7866 -0.7693
H 2.1861 -2.5688 -2.0566